Geometry of C/C(=C\N)c1ccc(C(F)(F)F)cc1, C10H10F3N, calculated (gas phase, Å, at the energy minimum):

Rotational constants (GHz): 2.026, 0.288, 0.267

24
C/C(=C\N)c1ccc(C(F)(F)F)cc1 C10H10F3N
H 1.5558 2.3496 0.1055
F 1.8494 -3.9824 1.6846
H 1.0762 4.5545 -0.2905
C -0.2867 1.6196 -0.6175
F 0.3453 -4.6643 0.3056
C 0.6293 2.5811 -0.4012
H 2.4711 -1.9652 0.4805
H -1.7463 -2.4753 0.9866
C 1.2504 -0.2887 -0.0582
C -1.5944 1.9381 -1.2900
H -2.3570 2.2690 -0.5803
C 0.3877 -2.3624 0.7994
C -0.0414 0.2461 -0.1503
H -1.9866 1.0659 -1.8094
H -0.4074 4.2398 -0.9796
N 0.5260 3.9014 -0.8194
C 1.4667 -1.5732 0.4176
H -1.4693 2.7242 -2.0349
C -1.1139 -0.5758 0.2207
C -0.9055 -1.8633 0.6922
C 0.5956 -3.7663 1.2727
H -2.1246 -0.1975 0.1589
H 2.0965 0.2981 -0.3864
F -0.2170 -4.0731 2.2933